Bond dissociation enthalpy by substituent (calculated, gas phase, 298.15 K, from a machine-learned potential, ±1.7 kJ/mol)

substituent: molecule; product; bond dissociation enthalpy (kJ/mol)
H: CPC(=O)O; C[P]C(=O)O + [H]; 337
4-aminophenyl: Nc1ccc(CPC(=O)O)cc1; Nc1ccc(C[P]C(=O)O)cc1 + [H]; 339
fluoromethyl: O=C(O)PCCF; O=C(O)[P]CCF + [H]; 343
4-cyanophenyl: N#Cc1ccc(CPC(=O)O)cc1; N#Cc1ccc(C[P]C(=O)O)cc1 + [H]; 340
acetoxy: CC(=O)OCPC(=O)O; CC(=O)OC[P]C(=O)O + [H]; 346
2-oxopropyl: CC(=O)CCPC(=O)O; CC(=O)CC[P]C(=O)O + [H]; 342
difluoromethyl: O=C(O)PCC(F)F; O=C(O)[P]CC(F)F + [H]; 343
trifluoromethoxy: O=C(O)PCOC(F)(F)F; O=C(O)[P]COC(F)(F)F + [H]; 344